## Conformers, calculated (gas phase, atoms numbered as in the SMILES, hydrogens last, ±0.4 kJ/mol)

### CCCOC(=O)c1cccc(Cl)c1

{"conformer": "1", "shape": "C1-C2-C3-O4 -63°; C2-C3-O4-C5 180°; C3-O4-C5-O6 0°; O4-C5-C7-C8 -180°", "delta_e_kj_per_mol": 0.0}
{"conformer": "2", "shape": "C1-C2-C3-O4 -64°; C2-C3-O4-C5 179°; C3-O4-C5-O6 0°; O4-C5-C7-C8 1°", "delta_e_kj_per_mol": 0.6}
{"conformer": "3", "shape": "C1-C2-C3-O4 59°; C2-C3-O4-C5 84°; C3-O4-C5-O6 1°; O4-C5-C7-C8 -178°", "delta_e_kj_per_mol": 0.7}
{"conformer": "4", "shape": "C1-C2-C3-O4 -180°; C2-C3-O4-C5 -180°; C3-O4-C5-O6 0°; O4-C5-C7-C8 180°", "delta_e_kj_per_mol": 0.7}
{"conformer": "5", "shape": "C1-C2-C3-O4 177°; C2-C3-O4-C5 84°; C3-O4-C5-O6 1°; O4-C5-C7-C8 -179°", "delta_e_kj_per_mol": 0.7}

### N#CCC(=O)CCNc1nc(N(C#Cn2cccc2)C(F)F)ns1

{"conformer": "1", "shape": "C2-C3-C4-O5 -5°; C3-C4-C6-C7 177°; C4-C6-C7-N8 -63°; C6-C7-N8-C9 -72°; C7-N8-C9-N10 -7°", "delta_e_kj_per_mol": 0.0}
{"conformer": "2", "shape": "C2-C3-C4-O5 149°; C3-C4-C6-C7 -175°; C4-C6-C7-N8 62°; C6-C7-N8-C9 74°; C7-N8-C9-N10 12°", "delta_e_kj_per_mol": 0.7}
{"conformer": "3", "shape": "C2-C3-C4-O5 169°; C3-C4-C6-C7 -176°; C4-C6-C7-N8 -64°; C6-C7-N8-C9 -74°; C7-N8-C9-N10 -12°", "delta_e_kj_per_mol": 2.3}
{"conformer": "4", "shape": "C2-C3-C4-O5 142°; C3-C4-C6-C7 -175°; C4-C6-C7-N8 61°; C6-C7-N8-C9 69°; C7-N8-C9-N10 10°", "delta_e_kj_per_mol": 6.7}
{"conformer": "5", "shape": "C2-C3-C4-O5 8°; C3-C4-C6-C7 -175°; C4-C6-C7-N8 62°; C6-C7-N8-C9 72°; C7-N8-C9-N10 11°", "delta_e_kj_per_mol": 16.2}

### CC(C)c1cc2ccccc2nn1

{"conformer": "1", "shape": "C1-C2-C4-C5 118°", "delta_e_kj_per_mol": 0.0}
{"conformer": "2", "shape": "C1-C2-C4-C5 -61°", "delta_e_kj_per_mol": 3.1}

### O/N=C/c1nnc(O)o1

{"conformer": "1", "shape": "H10-O1-N2-C3 180°; N2-C3-C4-N5 -180°; N6-C7-O8-H12 0°", "delta_e_kj_per_mol": 0.0}
{"conformer": "2", "shape": "H10-O1-N2-C3 180°; N2-C3-C4-N5 180°; N6-C7-O8-H12 180°", "delta_e_kj_per_mol": 10.2}
{"conformer": "3", "shape": "H10-O1-N2-C3 -180°; N2-C3-C4-N5 0°; N6-C7-O8-H12 0°", "delta_e_kj_per_mol": 11.7}
{"conformer": "4", "shape": "H10-O1-N2-C3 180°; N2-C3-C4-N5 1°; N6-C7-O8-H12 180°", "delta_e_kj_per_mol": 24.3}

### O/N=C\c1nnc(O)o1

{"conformer": "1", "shape": "H10-O1-N2-C3 0°; N2-C3-C4-N5 0°; N6-C7-O8-H12 0°; hydrogen bond O1-H···N5 1.82 Å", "delta_e_kj_per_mol": 0.0}
{"conformer": "2", "shape": "H10-O1-N2-C3 -180°; N2-C3-C4-N5 180°; N6-C7-O8-H12 0°", "delta_e_kj_per_mol": 4.1}
{"conformer": "3", "shape": "H10-O1-N2-C3 -180°; N2-C3-C4-N5 -1°; N6-C7-O8-H12 0°", "delta_e_kj_per_mol": 10.3}
{"conformer": "4", "shape": "H10-O1-N2-C3 0°; N2-C3-C4-N5 0°; N6-C7-O8-H12 -180°; hydrogen bond O1-H···N5 1.82 Å", "delta_e_kj_per_mol": 11.7}
{"conformer": "5", "shape": "H10-O1-N2-C3 -180°; N2-C3-C4-N5 180°; N6-C7-O8-H12 179°", "delta_e_kj_per_mol": 13.9}

### N#Cc1ccc(NC(=S)NS)cc1

{"conformer": "1", "shape": "C5-C6-N7-C8 -22°; C6-N7-C8-S9 3°; N7-C8-N10-S11 4°; C8-N10-S11-H18 -91°", "delta_e_kj_per_mol": 0.0}
{"conformer": "2", "shape": "C5-C6-N7-C8 -24°; C6-N7-C8-S9 147°; N7-C8-N10-S11 -40°; C8-N10-S11-H18 108°", "delta_e_kj_per_mol": 14.6}
{"conformer": "3", "shape": "C5-C6-N7-C8 36°; C6-N7-C8-S9 -170°; N7-C8-N10-S11 -179°; C8-N10-S11-H18 -62°", "delta_e_kj_per_mol": 16.3}